# Dissociation curves, calculated (isolated molecules, molecules kept rigid in the shapes that they have in contact, zero with the same shapes far apart, ±0.4 kJ/mol)

## CC#CC[P@@H]S and CNC(C)=O (N-methylacetamide), P···O

distance (Å)  energy (kJ/mol)
2.77          -24.3
2.97          -34.3
3.17          -36.8
3.37          -35.2
3.57          -31.7
3.87          -25.5
4.17          -19.7
4.67          -12.5
5.17          -7.9
6.17          -3.3
7.17          -1.5
9.17          -0.4

## C=C/C=C(/C)F and Nc1ccccc1 (aniline), C···C

distance (Å)  energy (kJ/mol)
3.00          -10.1
3.20          -17.1
3.40          -18.6
3.60          -17.7
3.80          -15.7
4.10          -12.4
4.40          -9.5
4.90          -6.0
5.40          -3.9
6.40          -1.8
7.40          -1.0
9.40          -0.4

## C1=NOCC1 and C#C (acetylene), O···C

distance (Å)  energy (kJ/mol)
2.80          -6.2
3.00          -13.6
3.20          -15.2
3.40          -14.3
3.60          -12.5
3.90          -9.7
4.20          -7.3
4.70          -4.6
5.20          -3.0
6.20          -1.4
7.20          -0.8
9.20          -0.3

## O/N=C/CBr and O=c1cccc[nH]1 (2-pyridone), H···O

distance (Å)  energy (kJ/mol)
1.35          -10.9
1.55          -37.2
1.75          -42.6
1.95          -39.7
2.15          -34.1
2.45          -25.5
2.75          -18.6
3.25          -11.0
3.75          -6.9
4.75          -3.0
5.75          -1.5
7.75          -0.6

## C=CC[C@@H](O)S and N (ammonia), H···N

distance (Å)  energy (kJ/mol)
1.47          -15.0
1.67          -36.3
1.87          -41.0
2.07          -38.5
2.27          -33.4
2.57          -25.2
2.87          -18.3
3.37          -10.6
3.87          -6.2
4.87          -2.4
5.87          -1.0
7.87          -0.3

## N#CC[SiH2]CF and ClC(Cl)Cl (chloroform), Si···Cl

distance (Å)  energy (kJ/mol)
3.77          -12.2
3.97          -21.8
4.17          -24.0
4.37          -22.8
4.57          -20.2
4.87          -15.8
5.17          -12.0
5.67          -7.6
6.17          -4.9
7.17          -2.3
8.17          -1.3
10.17         -0.5